# Calculated bonds broken and formed (isolated molecules, 298.15 K, bond dissociation enthalpies in kJ/mol, ±2 kJ/mol)

CSC(=O)Cc1ccc(N)cc1 + ammonia, N → CSC(=O)CN + aniline, Nc1ccccc1; broken C-C in CSC(=O)Cc1ccc(N)cc1 413.0, N-H in ammonia, N 448.6; formed C-N in CSC(=O)CN 338.7, C-H in aniline, Nc1ccccc1 475.5; ΔH 861.6 - 814.2 = 47.4 kJ/mol